Computed acidities (gas phase, 298.15 K, ±2 kJ/mol)

**C=CC(C)(C)CC(=O)O**

ion formed: atom | deprotonation enthalpy (kJ/mol)
C=CC(C)(C)CC(=O)[O-]: O | 1433
C=CC(C)(C)[CH-]C(=O)O: C | 1524

**C=CC(C)(C)CC(C)=O**

C=CC(C)(C)[CH-]C(C)=O: C | 1513
C=CC(C)(C)CC([CH2-])=O: C | 1523

**C=CC(C)(C)CC(N)=O**

C=CC(C)(C)CC([NH-])=O: N | 1499
C=CC(C)(C)[CH-]C(N)=O: C | 1551

**C=CC(C)(C)CC=O**

C=CC(C)(C)[CH-]C=O: C | 1504

**C=CC(C)(C)CCN**

C=CC(C)(C)CC[NH-]: N | 1643